# Computed electron affinities of radicals (isolated molecules, 298.15 K, ±0.5 kcal/mol)

radical: anion | electron affinity (kcal/mol)
O=S(=O)([CH]Cl)NCc1ccccc1: O=S(=O)([CH-]Cl)NCc1ccccc1 | 55.2
O=S(=O)(CCl)[N]Cc1ccccc1: O=S(=O)(CCl)[N-]Cc1ccccc1 | 79.6
O=S(=O)([CH]F)NCC(F)(F)F: O=S(=O)([CH-]F)NCC(F)(F)F | 55.1
O=S(=O)(CF)[N]CC(F)(F)F: O=S(=O)(CF)[N-]CC(F)(F)F | 87.2
O=S(=O)([CH]F)NCC1CC1: O=S(=O)([CH-]F)NCC1CC1 | 47.5
O=S(=O)(CF)[N]CC1CC1: O=S(=O)(CF)[N-]CC1CC1 | 75.1
O=S(=O)([CH]F)NCF: O=S(=O)([CH-]F)NCF | 50.9
O=S(=O)(CF)[N]CF: O=S(=O)(CF)[N-]CF | 88.6
O=S(=O)([CH]O)NCCO: O=S(=O)([CH-]O)NCCO | 41.2
[O]CS(=O)(=O)NCCO: O=S(=O)(C[O-])NCCO | 87.9
O=S(=O)(CO)[N]CCO: O=S(=O)(CO)[N-]CCO | 81.3
O=S(=O)([CH]O)NCCc1ccccc1: O=S(=O)([CH-]O)NCCc1ccccc1 | 37.5
[O]CS(=O)(=O)NCCc1ccccc1: O=S(=O)(C[O-])NCCc1ccccc1 | 77.2
O=S(=O)(CO)[N]CCc1ccccc1: O=S(=O)(CO)[N-]CCc1ccccc1 | 77.0